Conformers of CC(=O)[C@@H]1C(=O)OC[C@@H]1C#N (computed, gas phase, atoms numbered as in the SMILES, hydrogens last, ±0.4 kJ/mol)

conformer	shape	relative energy (kJ/mol)
1	C1-C2-C4-C5 -86°	0.00
2	C1-C2-C4-C5 -39°	8.13
3	C1-C2-C4-C5 54°	13.37
4	C1-C2-C4-C5 -142°	23.26